# Enthalpies of isomers of C15H13F3N2OS, calculated (isolated molecules, 298.15 K, ±0.3 kcal/mol)

isomer: relative enthalpy (kcal/mol)
CC(=O)c1cc(C(F)(F)F)n(CS/C=C\c2ccccc2)n1: 0.7
CC(=O)c1cc(C(F)(F)F)n(CS/C=C/c2ccccc2)n1: 0.0